**Bonds broken and formed (calculated, isolated molecules, 298.15 K, bond dissociation enthalpies in kJ/mol, ±2 kJ/mol)**

N#Cn1nncc1Cl + chlorine, ClCl → N#Cn1nnc(Cl)c1Cl + hydrogen chloride, Cl
Broken: C-H in N#Cn1nncc1Cl 510, Cl-Cl in chlorine, ClCl 242
Formed: C-Cl in N#Cn1nnc(Cl)c1Cl 422, H-Cl in hydrogen chloride, Cl 431
ΔH = 752 - 853 = -101 kJ/mol